Proton affinities, computed (isolated molecules, 298.15 K, ±0.4 kcal/mol):

**CC(=S)CCl**

ion formed	atom	proton affinity (kcal/mol)
CC(=[SH+])CCl	S	193.4

**C#CCCC(=N)OC**

ion formed	atom	proton affinity (kcal/mol)
C#CCCC(=[NH2+])OC	N	227.0
C#CCCC(=N)[OH+]C	O	189.0